Enthalpies of isomers (computed, gas phase, 298.15 K)

C3H4N4O4S (±0.9 kJ/mol)

isomer: enthalpy above the lowest of these (kJ/mol)
NS(=O)(=O)/C(=N\O)c1ncon1: 0.0
NS(=O)(=O)/C(=N/O)c1ncon1: 1.6

C6H8ClF (±0.8 kJ/mol)

F[C@@H]1C[C@H]1/C=C/CCl: 0.4
F[C@@H]1C[C@H]1/C=C\CCl: 6.3
F[C@@H]1C[C@@H]1/C=C/CCl: 0.0
F[C@@H]1C[C@@H]1/C=C\CCl: 6.5

C13H20N3O2P (±3 kJ/mol)

CP(C)N1CCC[C@@H]1NC(=O)Nc1cccc(O)c1: 0.0
CP(C)C1(OC(=O)N2[C@@H](C#N)CC[C@@H]3N[C@@H]32)CCC1: 236.4